Reaction thermochemistry (computed, gas phase, 298.15 K, machine-learned potential, ±3 kJ/mol)

reaction,heat of reaction (kJ/mol),Gibbs energy of reaction (kJ/mol),log10 K
CNc1cscc1C + O[N+](=O)[O-] -> CNc1c(C)csc1[N+](=O)[O-] + O,-123,-116,20.3
CNc1cscc1C + ClCl -> Cc1cscc1NCCl + Cl,-117,-116,20.4
CNc1cscc1C + ClCl -> CNc1cscc1CCl + Cl,-120,-117,20.6
CNc1cscc1C + ClCl -> CNc1csc(Cl)c1C + Cl,-111,-110,19.2
CNc1csnn1 + ClCl -> CNc1nnsc1Cl + Cl,-97,-97,16.9
CNc1csnn1 + ClCl -> ClCNc1csnn1 + Cl,-132,-130,22.7
CNc1csnn1 + O[N+](=O)[O-] -> CNc1nnsc1[N+](=O)[O-] + O,-109,-105,18.4
CNc1nc(N)n[nH]1 + ClCl -> Nc1n[nH]c(NCCl)n1 + Cl,-131,-127,22.3